Tautomers, calculated (gas phase, 298.15 K, machine-learned potential, ±0.5 kcal/mol)

tautomer A,tautomer B,ΔH (A to B) (kcal/mol),ΔG (A to B) (kcal/mol)
CSCNC(=O)CCO,CSCN=C(O)CCO,15.7,15.8
CSCNC(=O)CCO,CSCNC(O)=CCO,23.7,23.8
CC(=O)OOCc1ccncc1,C=C(O)OOCc1ccncc1,24.8,24.9
NC(C(=O)OCC=O)C(F)(F)F,NC(=C(O)OC=CO)C(F)(F)F,30.7,30.5
NC(C(=O)OCC=O)C(F)(F)F,NC(C(=O)OC=CO)C(F)(F)F,7.1,7.1
NC(C(=O)OCC=O)C(F)(F)F,N=C(C(O)OCC=O)C(F)(F)F,23.3,23.7
NC(C(=O)OCC=O)C(F)(F)F,N=C(C(O)OC=CO)C(F)(F)F,28.3,28.5
CC(=O)OC1CCC(=O)C(O)C1,C=C(O)OC1C=C(O)C(O)CC1,37.9,38.6
CC(=O)OC1CCC(=O)C(O)C1,CC(=O)OC1CC=C(O)C(O)C1,11.6,11.5
CC(=O)OC1CCC(=O)C(O)C1,C=C(O)OC1CCC(O)C(=O)C1,26.5,27.3
CC(=O)OC1CCC(=O)C(O)C1,C=C(O)OC1CCC(=O)C(O)C1,26.8,27.5